Computed reaction enthalpies from bond strengths (gas phase, 298.15 K, bond dissociation enthalpies in kJ/mol, ±2 kJ/mol):

NC(=O)N1CCC(O)C1 + hydrogen peroxide (OO) -> OC1CCN(O)C1 + NC(=O)O: ΔH -129.0 kJ/mol
  broken: N-C in NC(=O)N1CCC(O)C1 373.8, O-O in hydrogen peroxide (OO) 209.5
  formed: N-O in OC1CCN(O)C1 255.2, C-O in NC(=O)O 457.1